Proton affinities (calculated, isolated molecules, 298.15 K, ±0.02 eV)

**Cc1cnc(N)nc1**

ion formed,atom,proton affinity (eV)
Cc1cnc(N)[nH+]c1,N,9.638
Cc1cnc([NH3+])nc1,N,8.985

**CNCOC1(N)CN1**

ion formed,atom,proton affinity (eV)
C[NH2+]COC1(N)CN1,N,10.004
CNCOC1(N)C[NH2+]1,N,9.925
CNCOC1([NH3+])CN1,N,9.725

**CC(C)CC=CCO**

ion formed,atom,proton affinity (eV)
CC(C)CC=CC[OH2+],O,8.319

**NCC1CC1 (aminomethylcyclopropane)**

ion formed,atom,proton affinity (eV)
[NH3+]CC1CC1,N,9.567